Enthalpies of homolysis of O=S(=O)(CC(F)(F)F)NCCl, computed (isolated molecules, 298.15 K, ±2 kJ/mol):

| bond | radicals formed | enthalpy of homolysis (kJ/mol) |
| --- | --- | --- |
| C-S | O=[S](=O)NCCl + [CH2]C(F)(F)F | 300 |
| N-S | O=[S](=O)CC(F)(F)F + [NH]CCl | 321 |
| C-Cl | [CH2]NS(=O)(=O)CC(F)(F)F + chlorine atom ([Cl]) | 338 |
| C-N | [NH]S(=O)(=O)CC(F)(F)F + [CH2]Cl | 378 |
| C-C | [CH2]S(=O)(=O)NCCl + F[C](F)F | 404 |
| C-H | O=S(=O)(CC(F)(F)F)N[CH]Cl + hydrogen atom ([H]) | 407 |
| C-H | O=S(=O)([CH]C(F)(F)F)NCCl + hydrogen atom ([H]) | 434 |
| N-H | O=S(=O)(CC(F)(F)F)[N]CCl + hydrogen atom ([H]) | 448 |
| C-F | O=S(=O)(C[C](F)F)NCCl + fluorine atom ([F]) | 522 |